**Conformers (computed, gas phase, atoms numbered as in the SMILES, hydrogens last, ±0.1 kcal/mol)**

CC[C@@H]1CCC(=O)[C@H](F)C1

conformer	shape	energy above the lowest (kcal/mol)
1	C1-C2-C3-C4 -174°	0.00
2	C1-C2-C3-C4 63°	0.76
3	C1-C2-C3-C4 -177°	1.62
4	C1-C2-C3-C4 -178°	4.20
5	C1-C2-C3-C4 -71°	4.48

C/N=C(/CCCl)[Si](C)(C)C

conformer	shape	energy above the lowest (kcal/mol)
1	N2-C3-C4-C5 0°; C3-C4-C5-Cl6 -179°; N2-C3-Si7-C8 176°	0.00
2	N2-C3-C4-C5 72°; C3-C4-C5-Cl6 65°; N2-C3-Si7-C8 178°	0.16
3	N2-C3-C4-C5 90°; C3-C4-C5-Cl6 175°; N2-C3-Si7-C8 -180°	1.15
4	N2-C3-C4-C5 113°; C3-C4-C5-Cl6 -60°; N2-C3-Si7-C8 159°	2.11

N#Cc1ccc2cc(C(N)=O)oc2c1

conformer	shape	energy above the lowest (kcal/mol)
1	C7-C8-C9-N10 180°; C8-C9-N10-H18 179°	0.00
2	C7-C8-C9-N10 0°; C8-C9-N10-H18 1°	4.07

O=C(/C=N\c1nccc2[nH]ccc12)c1ccc(C(F)(F)F)nn1

conformer	shape	energy above the lowest (kcal/mol)
1	O1-C2-C3-N4 -136°; C3-N4-C5-N6 39°; O1-C2-C14-C15 21°; C16-C17-C18-F19 -126°	0.00
2	O1-C2-C3-N4 134°; C3-N4-C5-N6 -37°; O1-C2-C14-C15 -20°; C16-C17-C18-F19 118°	0.01
3	O1-C2-C3-N4 84°; C3-N4-C5-N6 22°; O1-C2-C14-C15 -14°; C16-C17-C18-F19 50°	2.00

C=CO[C@@H](/C=C/c1ccc(C)cc1)CCO

conformer	shape	energy above the lowest (kcal/mol)
1	C1-C2-O3-C4 -7°; C2-O3-C4-C5 79°; O3-C4-C5-C6 9°; C5-C6-C7-C8 166°; O3-C4-C14-C15 57°	0.00
2	C1-C2-O3-C4 -174°; C2-O3-C4-C5 75°; O3-C4-C5-C6 9°; C5-C6-C7-C8 7°; O3-C4-C14-C15 58°	0.33
3	C1-C2-O3-C4 0°; C2-O3-C4-C5 76°; O3-C4-C5-C6 -132°; C5-C6-C7-C8 9°; O3-C4-C14-C15 178°	0.60
4	C1-C2-O3-C4 -2°; C2-O3-C4-C5 159°; O3-C4-C5-C6 -133°; C5-C6-C7-C8 7°; O3-C4-C14-C15 164°	1.17
5	C1-C2-O3-C4 10°; C2-O3-C4-C5 132°; O3-C4-C5-C6 -1°; C5-C6-C7-C8 -169°; O3-C4-C14-C15 68°	1.75

N#CCOC(=O)[C@@H](O)C1CC1

conformer	shape	energy above the lowest (kcal/mol)
1	C2-C3-O4-C5 79°; C3-O4-C5-O6 0°; O4-C5-C7-O8 177°; C5-C7-O8-H15 0°; C5-C7-C9-C10 -80°; hydrogen bond O8-H···O6 2.07 Å	0.00
2	C2-C3-O4-C5 -77°; C3-O4-C5-O6 -4°; O4-C5-C7-O8 159°; C5-C7-O8-H15 26°; C5-C7-C9-C10 156°; hydrogen bond O8-H···O6 2.17 Å	0.54
3	C2-C3-O4-C5 -177°; C3-O4-C5-O6 -2°; O4-C5-C7-O8 164°; C5-C7-O8-H15 18°; C5-C7-C9-C10 88°; hydrogen bond O8-H···O6 2.12 Å	0.79
4	C2-C3-O4-C5 80°; C3-O4-C5-O6 -1°; O4-C5-C7-O8 170°; C5-C7-O8-H15 8°; C5-C7-C9-C10 158°; hydrogen bond O8-H···O6 2.09 Å	0.91
5	C2-C3-O4-C5 -178°; C3-O4-C5-O6 -1°; O4-C5-C7-O8 146°; C5-C7-O8-H15 51°; C5-C7-C9-C10 -42°	1.90